# Tautomeric equilibria, computed (gas phase, 298.15 K, ±0.018 eV)

tautomer A	tautomer B	ΔH (A to B) (eV)	ΔG (A to B) (eV)
CC(=O)NCCCCS	C=C(O)NCCCCS	1.065	1.041
CC(=O)NCCCCS	CC(O)=NCCCCS	0.545	0.506